# Conformers (calculated, isolated molecules, atoms numbered as in the SMILES, hydrogens last, from a machine-learned potential, ±0.4 kJ/mol)

## CC#C[C@H]1CC[C@H]1CN

{"conformer": "1", "shape": "C6-C7-C8-N9 176°; C7-C8-N9-H21 -58°", "energy_above_the_lowest_kj_per_mol": 0.0}
{"conformer": "2", "shape": "C6-C7-C8-N9 169°; C7-C8-N9-H21 -61°", "energy_above_the_lowest_kj_per_mol": 0.9}
{"conformer": "3", "shape": "C6-C7-C8-N9 48°; C7-C8-N9-H21 60°", "energy_above_the_lowest_kj_per_mol": 3.8}
{"conformer": "4", "shape": "C6-C7-C8-N9 -71°; C7-C8-N9-H21 176°", "energy_above_the_lowest_kj_per_mol": 4.1}
{"conformer": "5", "shape": "C6-C7-C8-N9 -70°; C7-C8-N9-H21 179°", "energy_above_the_lowest_kj_per_mol": 5.9}

## CN(/C=C/S(C)(=O)=O)CC(N)=O

{"conformer": "1", "shape": "C1-N2-C3-C4 -2°; C3-C4-S5-C6 108°; C1-N2-C9-C10 -70°; N2-C9-C10-N11 -24°; C9-C10-N11-H23 -172°", "energy_above_the_lowest_kj_per_mol": 0.0}
{"conformer": "2", "shape": "C1-N2-C3-C4 -165°; C3-C4-S5-C6 110°; C1-N2-C9-C10 79°; N2-C9-C10-N11 24°; C9-C10-N11-H23 172°", "energy_above_the_lowest_kj_per_mol": 0.5}
{"conformer": "3", "shape": "C1-N2-C3-C4 159°; C3-C4-S5-C6 -113°; C1-N2-C9-C10 134°; N2-C9-C10-N11 -25°; C9-C10-N11-H23 15°", "energy_above_the_lowest_kj_per_mol": 3.7}

## CN(/C=C\S(C)(=O)=O)CC(N)=O

{"conformer": "1", "shape": "C1-N2-C3-C4 22°; C3-C4-S5-C6 145°; C1-N2-C9-C10 -83°; N2-C9-C10-N11 -7°; C9-C10-N11-H23 178°; hydrogen bond N11-H···O7 2.06 Å", "energy_above_the_lowest_kj_per_mol": 0.0}
{"conformer": "2", "shape": "C1-N2-C3-C4 -176°; C3-C4-S5-C6 -78°; C1-N2-C9-C10 65°; N2-C9-C10-N11 92°; C9-C10-N11-H23 6°; hydrogen bond N11-H···O8 1.91 Å", "energy_above_the_lowest_kj_per_mol": 4.0}
{"conformer": "3", "shape": "C1-N2-C3-C4 -178°; C3-C4-S5-C6 -76°; C1-N2-C9-C10 69°; N2-C9-C10-N11 96°; C9-C10-N11-H23 3°; hydrogen bond N11-H···O8 1.90 Å", "energy_above_the_lowest_kj_per_mol": 4.0}
{"conformer": "4", "shape": "C1-N2-C3-C4 -179°; C3-C4-S5-C6 169°; C1-N2-C9-C10 -73°; N2-C9-C10-N11 -98°; C9-C10-N11-H23 1°; hydrogen bond N11-H···O7 1.91 Å", "energy_above_the_lowest_kj_per_mol": 4.1}